# Computed isomers (isolated molecules, 298.15 K)

## C11H14O4S2 (±0.3 kcal/mol)

isomer,enthalpy above the lowest of these (kcal/mol)
CS(=O)(=O)C/C=C/c1cccc(S(C)(=O)=O)c1,0.8
CS(=O)(=O)C/C=C\c1cccc(S(C)(=O)=O)c1,0.0

## C14H17N5S2 (±0.9 kcal/mol)

isomer,enthalpy above the lowest of these (kcal/mol)
c1nnn(CCCc2cc3c(c4c2NCS4)CCCS3)n1,6.5
CC(C)(CN)n1cc2c(CSc3ccsc3)ncnc2n1,0.0

## C21H27N (±0.9 kcal/mol)

isomer,enthalpy above the lowest of these (kcal/mol)
C=Cc1ccccc1CCCc1cnc(C(C)(C)C)c(C)c1,20.3
c1ccc2cc(CN[C@H]3C[C@@H]4CCCCC[C@@H]4C3)ccc2c1,8.5
C[C@H](c1cc2ccccc2cn1)[C@H]1CC[C@@H]2CCC[C@@H]2CC1,3.5
c1cc(C[C@H]2CC[C@@H]3CCCCC[C@H]3C2)c2cnccc2c1,1.8
c1ccc2ncc(CCC[C@H]3CC[C@H]4CCCC[C@H]34)cc2c1,0.0

## C7H13NO3 (±0.2 kcal/mol)

isomer,enthalpy above the lowest of these (kcal/mol)
NCCOC(=O)/C=C\CCO,0.6
NCCOC(=O)/C=C/CCO,0.0

## C8H15ClSi (±0.2 kcal/mol)

isomer,enthalpy above the lowest of these (kcal/mol)
C[Si](C)(C)[C@H]1C[C@H]1/C=C/Cl,2.4
C[Si](C)(C)[C@H]1C[C@@H]1/C=C/Cl,2.1
C[Si](C)(C)[C@H]1C[C@H]1/C=C\Cl,1.7
C[Si](C)(C)[C@H]1C[C@@H]1/C=C\Cl,0.0

## C6H6N2O (±0.4 kcal/mol)

isomer,enthalpy above the lowest of these (kcal/mol)
C#CCc1cc(N)no1,22.4
C#Cc1nc(CN)co1,6.8
C#Cc1c[nH]c(OC)n1,0.0

## C9H11ClF3N3 (±0.3 kcal/mol)

isomer,enthalpy above the lowest of these (kcal/mol)
C#CN1CC[C@]2(Cl)[C@@H](C1)NCN2C(F)(F)F,2.5
C#CN1CC[C@]2(Cl)[C@H](C1)NCN2C(F)(F)F,0.0

## C10H16N4OS (±0.3 kcal/mol)

isomer,enthalpy above the lowest of these (kcal/mol)
c1nn[nH]c1SC[C@H]1CCC[C@@H]2NCO[C@@H]12,4.5
c1nn[nH]c1SC[C@H]1CCC[C@H]2NCO[C@H]12,1.2
c1nn[nH]c1SC[C@H]1CCC[C@@H]2NCO[C@H]12,0.6
c1nn[nH]c1SC[C@H]1CCC[C@H]2NCO[C@@H]12,0.0